Geometry (calculated, isolated molecules, Å, at the energy minimum)

29
C9H16NO2P
H 3.162 -1.922 2.332
H -0.145 -0.889 -1.204
H -3.687 0.904 -2.173
C 3.676 1.334 -0.862
H -2.445 -0.454 2.117
H 0.627 1.871 -0.540
P -2.565 -0.135 -0.286
H -4.146 1.710 -0.660
H 1.633 -1.189 2.796
C -1.346 1.194 -0.207
C 1.834 -0.365 -1.089
H -3.462 0.949 1.730
H 2.487 1.080 -2.574
H -1.629 2.160 0.199
C 1.721 -1.810 0.768
H 3.899 1.025 0.148
C -0.078 1.053 -0.633
H -4.842 0.132 -1.083
H 1.723 -2.951 2.556
O 1.088 -2.593 0.104
H 2.038 -1.268 -1.661
H 4.266 2.129 -1.293
C -3.202 -0.069 1.436
H -4.087 -0.700 1.519
C 2.083 -1.989 2.211
N 0.448 -0.071 -1.250
O 2.190 -0.641 0.290
C 2.705 0.758 -1.564
C -3.942 0.745 -1.127

Structure: C=C[C@H](N/C=C\P(C)C)OC(C)=O

28
C11H14O2S
H -1.567 -3.749 -0.527
H 2.467 3.374 -1.828
C -1.606 -2.237 0.997
H 1.934 1.389 -0.149
C 2.710 2.707 -2.653
H -2.425 -2.691 1.539
H -2.635 0.944 0.759
O 3.599 0.266 -3.129
H -3.719 0.906 2.168
C -1.529 -0.405 2.738
H -2.855 2.402 1.751
C -1.125 -2.831 -0.165
C 0.003 -0.469 0.756
H 1.929 -1.010 -2.064
C -1.038 -1.055 1.467
H -2.466 -0.877 3.054
H 3.420 3.184 -3.325
C -2.785 1.319 1.774
C -0.084 -2.239 -0.868
H -0.797 -0.541 3.534
H 0.288 -2.695 -1.776
H 1.816 2.400 -3.190
O -1.699 0.991 2.615
S 3.512 1.230 -2.009
C 0.489 -1.045 -0.419
C 1.575 -0.449 -1.204
H 0.424 0.455 1.130
C 2.165 0.726 -0.973

Structure: COCc1cccc(/C=C/[S@](C)=O)c1